**Geometry and vibrations (calculated, gas phase, Å, at the energy minimum)**

CC(C)(C)CC=C=Cc1cccs1, C12H16S

Vibrational wavenumbers, cm⁻¹: 24, 34, 45, 83, 112, 162, 230, 244, 271, 278, 285, 315, 330, 334, 397, 407, 437, 477, 520, 555, 581, 656, 674, 704, 730, 766, 786, 839, 871, 886, 908, 913, 934, 952, 954, 960, 996, 1055, 1062, 1075, 1098, 1125, 1189, 1223, 1234, 1244, 1285, 1297, 1324, 1344, 1382, 1401, 1403, 1429, 1446, 1478, 1486, 1489, 1490, 1494, 1511, 1515, 1523, 1576, 2010, 3016, 3022, 3024, 3029, 3076, 3097, 3098, 3101, 3104, 3106, 3112, 3135, 3146, 3208, 3225, 3254
Zero-point energy: 153.8 kcal/mol
Entropy at 298.15 K (vibrations below 60 cm^-1 counted as 60): 492.5 J/(mol K)
Rotational constants (GHz): 1.608, 0.319, 0.289

29
CC(C)(C)CC=C=Cc1cccs1
C -0.270 1.165 2.822
H 1.968 -2.036 -1.061
H -1.161 0.102 -0.975
H -1.061 -2.055 -3.227
C 0.660 0.076 2.554
C -0.497 0.253 -1.826
H 0.443 1.897 4.719
H 1.936 -0.313 -0.698
C -1.321 2.950 3.885
H 1.927 0.154 -3.108
C 1.289 -0.716 -3.268
C -0.277 1.987 3.919
C 0.618 -0.711 1.501
H -1.171 -2.374 -1.499
H -2.938 3.438 2.476
H -0.006 -2.396 0.502
H 0.688 -0.535 -4.160
H 0.103 1.143 -1.627
C 1.306 -1.193 -0.839
H 0.141 -3.086 -2.448
H 1.433 -0.079 3.299
C -0.474 -2.194 -2.318
H -1.111 0.447 -2.706
C 0.579 -1.483 0.447
H -1.494 3.685 4.655
C 0.393 -0.964 -2.057
C -2.088 2.842 2.761
H 1.931 -1.577 -3.462
S -1.547 1.575 1.740

CC(C)C=C=CCBr, C7H11Br

Vibrational wavenumbers, cm⁻¹: 28, 43, 104, 148, 192, 237, 266, 290, 349, 368, 421, 544, 598, 638, 775, 810, 871, 899, 932, 958, 979, 1032, 1103, 1133, 1156, 1173, 1214, 1235, 1304, 1339, 1364, 1405, 1423, 1453, 1487, 1492, 1497, 1508, 1515, 2021, 3017, 3031, 3036, 3108, 3108, 3111, 3114, 3121, 3135, 3159, 3183
Zero-point energy: 100.7 kcal/mol
Entropy at 298.15 K (vibrations below 60 cm^-1 counted as 60): 419.3 J/(mol K)
Rotational constants (GHz): 2.728, 0.518, 0.474

19
CC(C)C=C=CCBr
H -0.061 -1.853 1.742
H 1.662 -1.366 0.019
H -1.285 0.003 2.861
H -0.766 2.024 -1.908
H 1.550 0.353 0.380
C 1.433 -0.646 0.803
C -0.276 0.141 2.471
H -2.059 -0.859 0.563
C 0.024 -0.839 1.339
H -0.189 1.168 2.114
C -0.502 -0.081 -2.223
H 0.427 0.005 3.293
C -1.027 -0.707 0.263
H 2.162 -0.764 1.604
Br 1.406 1.842 -3.107
H -0.989 1.502 -3.598
H -0.294 -0.852 -2.955
C -0.440 1.334 -2.678
C -0.778 -0.404 -0.984

CC(C)C=C=CCCN, C8H15N

Vibrational wavenumbers, cm⁻¹: 45, 57, 80, 122, 172, 205, 242, 255, 281, 318, 348, 364, 427, 512, 526, 611, 745, 811, 832, 871, 885, 905, 933, 952, 976, 1010, 1037, 1096, 1121, 1134, 1158, 1180, 1217, 1246, 1300, 1337, 1349, 1368, 1389, 1398, 1404, 1419, 1460, 1482, 1492, 1496, 1502, 1507, 1516, 1668, 2021, 3016, 3024, 3030, 3033, 3040, 3079, 3092, 3106, 3111, 3112, 3117, 3124, 3128, 3492, 3574
Zero-point energy: 135.6 kcal/mol
Entropy at 298.15 K (vibrations below 60 cm^-1 counted as 60): 434.6 J/(mol K)
Rotational constants (GHz): 3.039, 0.758, 0.645

24
CC(C)C=C=CCCN
H -0.024 3.012 -0.351
C 0.743 -0.773 0.521
H 2.131 1.836 -0.701
H -2.783 -2.386 0.058
H 1.425 2.195 2.240
H -2.101 -0.160 -0.578
C 2.028 2.400 1.354
H -0.287 1.399 -1.024
H -2.562 -2.849 -1.615
H 3.063 2.149 1.587
H -0.126 -2.271 -1.446
H 2.723 -0.217 0.605
H -0.666 -1.852 1.569
C -0.723 -2.480 -0.556
H -0.619 -3.545 -0.332
H -2.020 -0.611 -2.130
N -2.486 -0.809 -1.253
C 1.513 1.588 0.167
C -2.197 -2.176 -0.839
H -0.579 1.699 0.691
H 1.976 3.468 1.144
C 1.702 0.115 0.438
C 0.070 1.945 -0.151
C -0.201 -1.677 0.602

CC(C)C=C=CCc1ccc(N)cc1, C13H17N

Vibrational wavenumbers, cm⁻¹: 28, 45, 47, 67, 90, 147, 203, 234, 240, 266, 272, 299, 349, 367, 384, 399, 416, 430, 464, 516, 602, 636, 652, 671, 718, 729, 785, 818, 829, 839, 859, 888, 921, 934, 950, 952, 969, 975, 978, 1035, 1092, 1096, 1126, 1142, 1153, 1196, 1198, 1214, 1237, 1280, 1302, 1332, 1340, 1348, 1356, 1365, 1402, 1418, 1452, 1471, 1488, 1491, 1497, 1507, 1515, 1561, 1634, 1658, 1675, 2023, 3013, 3025, 3026, 3034, 3065, 3105, 3106, 3112, 3116, 3126, 3139, 3162, 3165, 3178, 3182, 3563, 3665
Zero-point energy: 167.8 kcal/mol
Entropy at 298.15 K (vibrations below 60 cm^-1 counted as 60): 501.8 J/(mol K)
Rotational constants (GHz): 0.869, 0.561, 0.423

31
CC(C)C=C=CCc1ccc(N)cc1
H -3.148 -0.411 1.411
C -2.774 -0.390 0.388
C -0.119 0.400 2.787
N 2.079 -0.717 -3.105
H 2.505 1.336 0.948
C -2.405 1.020 -0.041
H -3.304 1.645 -0.006
H 1.003 -1.403 2.959
H 0.463 -2.411 0.812
H -0.968 0.429 -1.545
C -1.875 1.032 -1.476
H -0.478 0.437 3.810
H 2.077 -1.647 -3.491
H 0.860 -2.547 -1.611
C 1.136 -0.409 2.525
C 1.458 -0.531 1.064
C 1.914 -0.679 -1.716
H -3.541 -0.797 -0.271
H -1.092 2.675 0.636
C 1.005 -1.615 0.317
H 2.909 1.209 -1.475
H -1.633 2.043 -1.801
H -1.899 -1.040 0.336
C 2.148 0.477 0.393
H 1.970 0.051 3.060
H -2.617 0.622 -2.163
C 2.376 0.410 -0.974
C -0.770 1.045 1.852
C 1.227 -1.695 -1.052
H 2.870 -0.192 -3.438
C -1.377 1.652 0.865